Deprotonation enthalpies, computed (gas phase, 298.15 K, from a machine-learned potential, ±0.6 kcal/mol)

**CC(=O)N1CCC([N+](=O)[O-])CC1=O**

| ion formed | atom | deprotonation enthalpy (kcal/mol) |
| --- | --- | --- |
| CC(=O)N1CCC([N+](=O)[O-])[CH-]C1=O | C | 342.4 |
| CC(=O)N1CC[C-]([N+](=O)[O-])CC1=O | C | 343.4 |
| [CH2-]C(=O)N1CCC([N+](=O)[O-])CC1=O | C | 358.1 |

**CC(=O)N1CCCCC1=O**

| ion formed | atom | deprotonation enthalpy (kcal/mol) |
| --- | --- | --- |
| CC(=O)N1CCC[CH-]C1=O | C | 359.5 |
| [CH2-]C(=O)N1CCCCC1=O | C | 367.4 |

**CC(=O)NC1CCN(C#N)C(=O)C1**

| ion formed | atom | deprotonation enthalpy (kcal/mol) |
| --- | --- | --- |
| CC(=O)[N-]C1CCN(C#N)C(=O)C1 | N | 340.5 |
| CC(=O)NC1[CH-]C(=O)N(C#N)CC1 | C | 344.5 |
| [CH2-]C(=O)NC1CCN(C#N)C(=O)C1 | C | 361.5 |

**CC(=O)NC1CCN(C(C)(C)C)C(=O)C1**

| ion formed | atom | deprotonation enthalpy (kcal/mol) |
| --- | --- | --- |
| CC(=O)[N-]C1CCN(C(C)(C)C)C(=O)C1 | N | 351.1 |
| CC(=O)NC1[CH-]C(=O)N(C(C)(C)C)CC1 | C | 362.8 |
| [CH2-]C(=O)NC1CCN(C(C)(C)C)C(=O)C1 | C | 370.8 |

**CC(=O)NC1CCN(C(C)=O)C(=O)C1**

| ion formed | atom | deprotonation enthalpy (kcal/mol) |
| --- | --- | --- |
| CC(=O)[N-]C1CCN(C(C)=O)C(=O)C1 | N | 346.5 |
| CC(=O)NC1[CH-]C(=O)N(C(C)=O)CC1 | C | 348.3 |
| [CH2-]C(=O)N1CCC(NC(C)=O)CC1=O | C | 358.5 |
| [CH2-]C(=O)NC1CCN(C(C)=O)C(=O)C1 | C | 365.4 |

**CC(=O)NC1CCN(C(C)C)C(=O)C1**

| ion formed | atom | deprotonation enthalpy (kcal/mol) |
| --- | --- | --- |
| CC(=O)[N-]C1CCN(C(C)C)C(=O)C1 | N | 350.9 |
| CC(=O)NC1[CH-]C(=O)N(C(C)C)CC1 | C | 365.3 |
| [CH2-]C(=O)NC1CCN(C(C)C)C(=O)C1 | C | 370.6 |

**CC(=O)NC1CCN(C=O)C(=O)C1**

| ion formed | atom | deprotonation enthalpy (kcal/mol) |
| --- | --- | --- |
| CC(=O)[N-]C1CCN(C=O)C(=O)C1 | N | 344.6 |
| CC(=O)NC1[CH-]C(=O)N(C=O)CC1 | C | 345.7 |
| [CH2-]C(=O)NC1CCN(C=O)C(=O)C1 | C | 365.3 |

**CC(=O)NC1CCN(CN)C(=O)C1**

| ion formed | atom | deprotonation enthalpy (kcal/mol) |
| --- | --- | --- |
| CC(=O)[N-]C1CCN(CN)C(=O)C1 | N | 349.3 |
| CC(=O)NC1[CH-]C(=O)N(CN)CC1 | C | 361.7 |
| [CH2-]C(=O)NC1CCN(CN)C(=O)C1 | C | 368.9 |